**Computed enthalpies of isomers of C6H10OS (isolated molecules, 298.15 K, machine-learned potential, ±0.18 kcal/mol)**

{"isomer": "CS/C=C(/C)C(C)=O", "delta_h_relative_to_the_lowest_isomer_listed_kcal_per_mol": 2.8}
{"isomer": "CS/C=C(\\C)C(C)=O", "delta_h_relative_to_the_lowest_isomer_listed_kcal_per_mol": 0.0}